# Computed dissociation curves (isolated molecules, molecules kept rigid in the shapes that they have in contact, zero with the same shapes far apart, from a machine-learned potential, ±0.004 eV)

## OCCC(=S)Br and chlorobenzene (Clc1ccccc1), H···Cl

distance (Å),energy (eV)
2.07,-0.131
2.27,-0.246
2.47,-0.272
2.67,-0.258
2.87,-0.228
3.17,-0.180
3.47,-0.137
3.97,-0.088
4.47,-0.057
5.47,-0.027
6.47,-0.014
8.47,-0.005

## C=C([SiH3])/C=C/F and toluene (Cc1ccccc1), C···C

distance (Å),energy (eV)
2.86,-0.075
3.06,-0.152
3.26,-0.169
3.46,-0.160
3.66,-0.140
3.96,-0.107
4.26,-0.079
4.76,-0.047
5.26,-0.028
6.26,-0.011
7.26,-0.005
9.26,-0.001

## C=CCCN=O and acetylene (C#C), N···C

distance (Å),energy (eV)
2.93,-0.063
3.13,-0.121
3.33,-0.134
3.53,-0.127
3.73,-0.112
4.03,-0.086
4.33,-0.065
4.83,-0.039
5.33,-0.024
6.33,-0.010
7.33,-0.005
9.33,-0.001